Calculated reaction enthalpies from bond strengths (gas phase, 298.15 K, bond dissociation enthalpies in kJ/mol, machine-learned potential, ±2 kJ/mol):

OCc1nc2ccccc2[nH]1 + hydrogen chloride (Cl) -> OCc1nc2cc(Cl)ccc2[nH]1 + hydrogen ([H][H]); broken C-H in OCc1nc2ccccc2[nH]1 473.0, Cl-H in hydrogen chloride (Cl) 431.1; formed C-Cl in OCc1nc2cc(Cl)ccc2[nH]1 405.9, H-H in hydrogen ([H][H]) 435.4; ΔH 904.1 - 841.3 = 62.8 kJ/mol